Computed geometry and vibrations (isolated molecules, Å, at the energy minimum)

CS(=O)(=O)c1ccc(N)s1, C5H7NO2S2

17
CS(=O)(=O)c1ccc(N)s1 C5H7NO2S2
C 0.9491 0.6198 -0.6711
C 0.1346 -2.8628 0.0900
H -2.3914 3.0428 0.6047
H 0.4883 -3.8131 0.4846
H 0.4673 2.5047 -1.7271
S -1.0696 0.5830 0.9221
S 1.0045 -1.6091 0.9810
O 0.5912 -1.6945 2.3503
C 0.3912 -0.1215 0.3318
H -0.9306 -2.7486 0.2706
C 0.1948 1.7779 -0.9773
C -0.9295 1.8881 -0.1963
H 0.3695 -2.7729 -0.9663
H -1.6122 3.7092 -0.7028
H 1.8770 0.3385 -1.1452
N -1.9203 2.8561 -0.2652
O 2.3861 -1.6977 0.6161

Harmonic vibrations (cm^-1): 48, 81, 131, 185, 210, 220, 288, 304, 338, 346, 418, 477, 526, 550, 572, 618, 653, 701, 753, 779, 797, 908, 971, 979, 1022, 1092, 1115, 1186, 1250, 1298, 1353, 1381, 1398, 1460, 1462, 1503, 1585, 1662, 3060, 3165, 3177, 3215, 3231, 3561, 3663
Zero-point energy: 321 kJ/mol
Entropy at 298.15 K (vibrations below 60 cm^-1 counted as 60): 419.7 J/(mol K)
Rotational constants (GHz): 2.443, 0.651, 0.581

O=C(N[C@H]1CC[C@@H](/N=N/c2ccccn2)NC1)C1CCCCC1, C17H25N5O

48
O=C(N[C@H]1CC[C@@H](/N=N/c2ccccn2)NC1)C1CCCCC1 C17H25N5O
H -1.4023 -1.2979 6.9732
H -2.4745 -2.9304 5.4168
H -0.9882 -0.3252 0.7899
O 1.0846 -2.4438 1.8323
N -0.2777 -1.0313 0.7150
C 0.1827 -1.6201 1.8494
C 1.2100 -0.5785 -3.2411
H -1.4283 4.3353 -6.6953
H 1.6933 -0.9143 -4.1587
N 2.1495 -0.7060 -2.1441
N -0.4294 2.8488 -5.6916
C -0.1451 -0.3705 5.4791
C -0.7304 4.1342 -5.8935
H 0.6087 -0.0382 6.1939
C -0.7275 -1.0437 -1.6811
C -1.9457 -2.0602 5.0253
C 0.2897 -1.3213 -0.5860
H -2.0370 -2.7367 2.9713
H -0.5846 -3.2328 3.8291
H -1.2210 -0.4041 2.9226
H -1.6175 -1.6560 -1.5316
H -0.8356 0.4669 5.3352
C -1.2878 -2.4076 3.6947
H 1.6990 3.2339 -3.1160
H 1.0446 0.1529 3.7484
C -0.5115 -1.2131 3.1328
H -0.7924 -1.0733 -3.8535
C -0.1897 5.1753 -5.1503
H 1.2578 -1.5036 4.2912
H 0.1088 -2.3985 -3.1247
H -0.2126 -2.3718 6.2547
N 0.9084 0.8584 -3.3682
C 0.4084 2.5781 -4.6988
H -2.6961 -1.2793 4.8654
C 0.7074 4.8682 -4.1331
N 0.6973 1.1809 -4.5488
C 0.5163 -0.7145 4.1494
H 0.5569 -2.3806 -0.5870
H -1.0340 0.0059 -1.6281
C -0.9157 -1.5636 6.0338
H 2.2969 -0.7334 -0.0681
C 1.5549 -0.4969 -0.8284
H 1.1599 5.6508 -3.5411
H 1.2993 0.5610 -0.7347
H -0.4572 6.1976 -5.3729
C 1.0139 3.5390 -3.8916
C -0.1086 -1.3310 -3.0445
H 2.6020 -1.6088 -2.1909

Harmonic vibrations (cm^-1): 10, 15, 21, 29, 56, 58, 77, 87, 115, 148, 184, 190, 211, 232, 244, 281, 294, 302, 353, 363, 385, 412, 415, 429, 433, 441, 456, 477, 509, 528, 561, 587, 624, 654, 693, 737, 748, 755, 761, 802, 804, 813, 843, 848, 864, 903, 904, 908, 909, 918, 946, 960, 983, 985, 1006, 1009, 1014, 1018, 1054, 1056, 1065, 1066, 1068, 1093, 1117, 1120, 1123, 1136, 1158, 1165, 1172, 1184, 1195, 1209, 1214, 1244, 1255, 1280, 1288, 1289, 1303, 1304, 1320, 1325, 1331, 1334, 1345, 1362, 1365, 1375, 1376, 1388, 1390, 1392, 1399, 1411, 1425, 1463, 1482, 1489, 1491, 1491, 1492, 1494, 1499, 1502, 1506, 1512, 1542, 1588, 1624, 1632, 1733, 3002, 3014, 3015, 3020, 3025, 3032, 3036, 3039, 3041, 3056, 3073, 3075, 3076, 3078, 3082, 3083, 3088, 3097, 3115, 3180, 3194, 3213, 3224, 3546, 3642
Zero-point energy: 1092 kJ/mol
Entropy at 298.15 K (vibrations below 60 cm^-1 counted as 60): 633.8 J/(mol K)
Rotational constants (GHz): 0.538, 0.085, 0.079

CC(=O)C[N@]1C[C@H]1c1ccc(Cl)cc1, C11H12ClNO

26
CC(=O)C[N@]1C[C@H]1c1ccc(Cl)cc1 C11H12ClNO
H -0.4902 1.3109 -1.4725
H -0.5370 -1.8132 -0.7010
H 0.1975 1.0189 1.6394
H -1.5804 -0.1885 2.8277
C -1.2317 -0.6169 1.8957
C -1.4664 1.7801 -1.6006
C 1.4760 -2.2726 -1.2857
C 2.8171 -1.9613 -1.0974
C 0.5117 -1.5959 -0.5514
H -1.9591 1.8774 1.7853
O -2.1154 3.5313 -0.1154
H -2.1438 0.9919 -1.9285
C -0.1442 0.1003 1.1717
C 3.2049 -0.9853 -0.1912
H 1.1977 -3.0309 -2.0023
H -1.4090 2.5737 -2.3386
C 2.2284 -0.3156 0.5375
C -2.2107 1.3728 0.8451
H -3.2868 1.1806 0.8505
H -1.2824 -1.6943 1.8190
C 0.8783 -0.6148 0.3699
H 4.2514 -0.7520 -0.0643
C -1.9335 2.3470 -0.2904
N -1.5179 0.1091 0.6686
Cl 4.0213 -2.8025 -2.0143
H 2.5242 0.4498 1.2433

Harmonic vibrations (cm^-1): 30, 32, 42, 78, 120, 142, 165, 224, 266, 293, 337, 379, 413, 416, 449, 466, 505, 539, 554, 638, 670, 726, 786, 800, 824, 844, 859, 891, 926, 963, 980, 986, 1014, 1034, 1056, 1090, 1108, 1119, 1122, 1124, 1182, 1193, 1239, 1244, 1265, 1293, 1310, 1329, 1358, 1399, 1414, 1452, 1463, 1472, 1479, 1510, 1534, 1622, 1650, 1775, 2998, 3046, 3064, 3111, 3115, 3122, 3166, 3178, 3192, 3210, 3212, 3213
Zero-point energy: 543 kJ/mol
Entropy at 298.15 K (vibrations below 60 cm^-1 counted as 60): 485.5 J/(mol K)
Rotational constants (GHz): 1.398, 0.260, 0.245

C=Cc1cnc(Cc2ccccc2)nc1, C13H12N2

27
C=Cc1cnc(Cc2ccccc2)nc1 C13H12N2
C -0.4516 2.3108 1.4925
H -1.5914 -3.3921 -4.6527
C 0.6840 0.5511 2.6705
H -0.5321 2.9577 0.6290
C 1.0198 -1.9397 -1.1837
C -0.1298 -0.2781 -2.3821
C -1.2923 -2.5539 -4.0427
H -2.1924 3.1129 2.4533
H 1.3262 -2.9652 -1.0091
N 0.3276 0.6538 -1.5522
H 1.4870 -0.1726 2.7228
C 0.1724 -1.6333 -2.2447
C 1.5851 1.2699 0.4286
C -0.2509 0.6328 3.6961
H -0.7527 0.0735 -3.1955
C 0.5942 1.3920 1.5621
H -1.8126 -1.6197 -4.2008
N 1.4955 -1.0274 -0.3383
H 1.6814 2.2229 -0.0869
H -2.0158 1.6200 4.4197
H -0.1682 -0.0223 4.5519
C 1.1181 0.2350 -0.5554
C -1.2894 1.5553 3.6222
C -0.3251 -2.6872 -3.1311
C -1.3878 2.3940 2.5175
H 0.1446 -3.6564 -3.0057
H 2.5561 0.9663 0.8148

Harmonic vibrations (cm^-1): 14, 20, 32, 50, 123, 183, 216, 281, 306, 386, 404, 410, 435, 456, 489, 558, 601, 628, 657, 686, 709, 734, 770, 804, 856, 858, 879, 932, 935, 943, 964, 987, 988, 1004, 1016, 1019, 1043, 1050, 1067, 1096, 1148, 1173, 1199, 1219, 1226, 1244, 1293, 1309, 1332, 1337, 1350, 1364, 1413, 1462, 1477, 1487, 1489, 1532, 1590, 1633, 1634, 1652, 1684, 3076, 3136, 3153, 3157, 3160, 3170, 3176, 3179, 3188, 3197, 3207, 3250
Zero-point energy: 574 kJ/mol
Entropy at 298.15 K (vibrations below 60 cm^-1 counted as 60): 470.9 J/(mol K)
Rotational constants (GHz): 1.400, 0.299, 0.293

FC(F)(F)[C@H]1CCC=C[C@H]1[C@H]1CO1, C9H11F3O

24
FC(F)(F)[C@H]1CCC=C[C@H]1[C@H]1CO1 C9H11F3O
H 0.3864 -1.5046 1.0616
H 0.1911 -1.4095 -1.2893
C 1.4371 0.8670 -1.8224
H -2.0630 0.4156 3.0462
H -1.4358 -1.2666 2.6502
C 2.2514 0.6042 -0.5898
C -0.3842 0.3676 1.6222
H -0.6032 0.6592 -2.5019
H -0.5397 1.4001 1.3274
H 1.7554 0.1874 -2.6188
C -0.0544 0.6972 -1.5619
H 3.2863 0.9235 -0.5999
C -1.7512 -0.9483 -0.7223
F -2.5277 0.0452 -0.2680
H 1.6393 1.8747 -2.1881
C -1.2732 -0.1967 2.6317
C -0.2879 -0.5813 -0.7601
C 1.7715 0.0009 0.4993
O 0.0546 0.2195 2.9739
H 2.4031 -0.1323 1.3678
F -1.9802 -2.0149 0.0576
H -0.4324 1.5522 -0.9994
F -2.2003 -1.2591 -1.9467
C 0.3569 -0.5011 0.6306

Harmonic vibrations (cm^-1): 66, 85, 90, 135, 160, 183, 248, 260, 313, 324, 372, 414, 486, 511, 534, 574, 623, 690, 720, 752, 812, 865, 871, 888, 928, 948, 989, 1001, 1020, 1037, 1076, 1098, 1118, 1142, 1152, 1164, 1175, 1194, 1214, 1240, 1272, 1292, 1298, 1308, 1336, 1344, 1378, 1382, 1425, 1426, 1457, 1487, 1507, 1535, 1703, 3021, 3044, 3053, 3058, 3075, 3108, 3117, 3135, 3162, 3186, 3214
Zero-point energy: 501 kJ/mol
Entropy at 298.15 K (vibrations below 60 cm^-1 counted as 60): 443.1 J/(mol K)
Rotational constants (GHz): 0.939, 0.827, 0.513

FC(F)(F)[C@H]1CCC=C[C@@H]1[C@H]1CO1, C9H11F3O

24
FC(F)(F)[C@H]1CCC=C[C@@H]1[C@H]1CO1 C9H11F3O
H 1.7237 0.0850 -1.1870
F -0.4617 -3.0044 -1.2067
H -1.3100 2.2084 -1.8630
C -0.2582 0.1438 0.7351
C 0.7107 1.0991 2.9369
C -0.8158 1.3748 -1.3794
C -0.1089 0.3853 -2.2544
H -0.2697 1.0037 3.3874
H 1.3645 1.8459 3.3675
H -1.4108 2.0145 0.5223
C 0.2316 -1.0125 -0.1502
C 0.8420 -0.4994 -1.4550
H 1.6933 1.1485 0.9813
H -0.8492 -0.2205 -2.7819
H 0.4536 0.9139 -3.0253
H 1.1896 -1.3364 -2.0579
H -0.9865 -0.2452 1.4514
F -1.9748 -1.4993 -0.9208
C 0.8916 0.6854 1.5487
O 1.3448 -0.1451 2.6170
C -0.8854 1.2615 -0.0527
H 0.9884 -1.5689 0.4066
C -0.8664 -2.0264 -0.3833
F -1.2363 -2.6117 0.7637

Harmonic vibrations (cm^-1): 47, 66, 74, 146, 157, 177, 260, 289, 312, 331, 384, 434, 485, 514, 530, 590, 609, 686, 709, 770, 831, 857, 861, 888, 923, 949, 974, 994, 1010, 1049, 1080, 1099, 1127, 1132, 1161, 1164, 1175, 1183, 1205, 1227, 1269, 1285, 1290, 1306, 1340, 1355, 1383, 1389, 1430, 1436, 1456, 1489, 1502, 1534, 1708, 3041, 3047, 3052, 3068, 3079, 3110, 3111, 3125, 3155, 3176, 3208
Zero-point energy: 501 kJ/mol
Entropy at 298.15 K (vibrations below 60 cm^-1 counted as 60): 445.8 J/(mol K)
Rotational constants (GHz): 1.093, 0.681, 0.526